**Computed conformers (gas phase, atoms numbered as in the SMILES, hydrogens last, ±0.4 kJ/mol)**

C[C@H]1CC[C@H](N(C(N)=O)S(=O)(=O)[C@@H]2CCCCO2)[C@H](CCO)C1

conformer	shape	ΔE (kJ/mol)
1	C4-C5-N6-C7 -40°; C5-N6-C7-N8 168°; N6-C7-N8-H33 170°; C5-N6-S10-O11 25°; N6-S10-C13-C14 176°; C1 on C2 equatorial; N6 on C5 equatorial; C20 on C19 axial; S10 on C13 equatorial; hydrogen bond N8-H···O12 1.91 Å	0.00
2	C4-C5-N6-C7 -60°; C5-N6-C7-N8 152°; N6-C7-N8-H33 9°; C5-N6-S10-O11 -6°; N6-S10-C13-C14 173°; hydrogen bond N8-H···O12 1.91 Å	19.55

CC(C)[C@H]1CCC[C@@H]1S

conformer	shape	ΔE (kJ/mol)
1	C1-C2-C4-C5 177°; C7-C8-S9-H25 65°	0.00
2	C1-C2-C4-C5 56°; C7-C8-S9-H25 -168°	1.67
3	C1-C2-C4-C5 58°; C7-C8-S9-H25 177°	2.78
4	C1-C2-C4-C5 -171°; C7-C8-S9-H25 56°	4.54
5	C1-C2-C4-C5 -56°; C7-C8-S9-H25 176°	6.02

C/C(=C/[N+](=O)[O-])c1ccc(C(F)(F)F)cc1

conformer	shape	ΔE (kJ/mol)
1	C2-C3-N4-O5 157°; C1-C2-C7-C8 -64°; C9-C10-C11-F12 -34°	0.00
2	C2-C3-N4-O5 179°; C1-C2-C7-C8 89°; C9-C10-C11-F12 -26°	0.89

C/C(=C\[N+](=O)[O-])c1ccc(C(F)(F)F)cc1

conformer	shape	ΔE (kJ/mol)
1	C2-C3-N4-O5 20°; C1-C2-C7-C8 -39°; C9-C10-C11-F12 -158°	0.00
2	C2-C3-N4-O5 -16°; C1-C2-C7-C8 -141°; C9-C10-C11-F12 -94°	0.12

COC(=O)c1csc(C(F)(F)F)c1

conformer	shape	ΔE (kJ/mol)
1	C1-O2-C3-O4 0°; O2-C3-C5-C6 0°; S7-C8-C9-F10 -60°	0.00
2	C1-O2-C3-O4 0°; O2-C3-C5-C6 180°; S7-C8-C9-F10 -179°	0.15

F[C@H]1CCC[C@H](CCCc2ccncc2)CCS1

conformer	shape	ΔE (kJ/mol)
1	C5-C6-C7-C8 65°; C6-C7-C8-C9 179°; C7-C8-C9-C10 64°; C8-C9-C10-C11 -102°	0.00
2	C5-C6-C7-C8 178°; C6-C7-C8-C9 -173°; C7-C8-C9-C10 -60°; C8-C9-C10-C11 110°	1.28
3	C5-C6-C7-C8 64°; C6-C7-C8-C9 173°; C7-C8-C9-C10 -64°; C8-C9-C10-C11 -64°	1.55
4	C5-C6-C7-C8 179°; C6-C7-C8-C9 -59°; C7-C8-C9-C10 -176°; C8-C9-C10-C11 92°	2.89
5	C5-C6-C7-C8 65°; C6-C7-C8-C9 -179°; C7-C8-C9-C10 -61°; C8-C9-C10-C11 -71°	3.90